Bonds broken and formed, calculated (gas phase, 298.15 K, bond dissociation enthalpies in kJ/mol, ±2 kJ/mol):

CC(=O)OCOC(=O)CC(N)=O + hydrogen bromide (Br) -> CC(=O)OCOC(=O)CBr + formamide (NC=O); broken C-C in CC(=O)OCOC(=O)CC(N)=O 349.9, Br-H in hydrogen bromide (Br) 364.7; formed C-Br in CC(=O)OCOC(=O)CBr 262.6, C-H in formamide (NC=O) 392.6; ΔH 714.6 - 655.2 = 59.4 kJ/mol